**Heats of reaction, computed (gas phase, 298.15 K, machine-learned potential, ±3 kJ/mol)**

reaction,type,ΔH (kJ/mol)
COC1CC(=O)N(C2CC2)C1 + [H][H] ⇌ COC1CC(=O)N(C(C)C)C1,opening of the three-membered ring with hydrogen,-167
COC1CC(=O)N(C2CC2)C1 + ClCl ⇌ COC1CC(=O)N(C2CC2Cl)C1 + Cl,chlorination of a saturated carbon,-116
COC1CC(=O)N(C2CC2)C1 + [H][H] ⇌ CCCN1CC(OC)CC1=O,opening of the three-membered ring with hydrogen,-160
COC1CC(=O)N(C2CC2)C1 + ClCl ⇌ COC1(Cl)CC(=O)N(C2CC2)C1 + Cl,chlorination of a saturated carbon,-142
COC1CC(=O)N(C=O)C1 + ClCl ⇌ COC1CC(=O)N(C=O)C1Cl + Cl,chlorination of a saturated carbon,-126
COC1CC(=O)N(C=O)C1 + OO ⇌ COC1CC(=O)N(C(=O)O)C1 + O,oxidation of the C(=O)-H group with hydrogen peroxide,-357
COC1CC(=O)N(C=O)C1 + ClCl ⇌ O=CN1CC(OCCl)CC1=O + Cl,chlorination of a saturated carbon,-132
COC1CC(=O)N(CO)C1 + ClCl ⇌ COC1CN(CO)C(=O)C1Cl + Cl,chlorination of a saturated carbon,-111
COC1CC(=O)N(CO)C1 ⇌ COC1CC(=O)N(C=O)C1 + [H][H],loss of hydrogen from the alcohol,36
COC1CC(=O)N(CO)C1 + ClCl ⇌ O=C1CC(OCCl)CN1CO + Cl,chlorination of a saturated carbon,-134
COC1CC(=O)N(Cc2ccccc2)C1 + C ⇌ COC1CC(=O)N(C)C1 + Cc1ccccc1,exchange of groups with methane,20
COC1CC(=O)N(Cc2ccccc2)C1 + ClCl ⇌ COC1CC(=O)N(Cc2ccccc2Cl)C1 + Cl,chlorination of the aromatic ring,-124
COC1CC(=O)N(Cc2ccccc2)C1 + ClCl ⇌ COC1CC(=O)N(Cc2ccc(Cl)cc2)C1 + Cl,chlorination of the aromatic ring,-123
COC1CC(=O)N(Cc2ccccc2)C1 + ClCl ⇌ COC1CC(=O)N(Cc2ccccc2)C1Cl + Cl,chlorination of a saturated carbon,-142
COC1CC(=O)N(Cc2ccccc2)C1 + O[N+](=O)[O-] ⇌ COC1CC(=O)N(Cc2ccccc2[N+](=O)[O-])C1 + O,nitration of the aromatic ring with nitric acid,-117
COC1CC(=O)N(Cc2ccccc2)C1 + O[N+](=O)[O-] ⇌ COC1CC(=O)N(Cc2ccc([N+](=O)[O-])cc2)C1 + O,nitration of the aromatic ring with nitric acid,-130
COC1CC(=O)N(Cc2ccccc2)C1 + ClCl ⇌ COC1CC(=O)N(C(Cl)c2ccccc2)C1 + Cl,chlorination of a saturated carbon,-128
COC1CC(=O)N(Cl)C1 + ClCl ⇌ COC1(Cl)CC(=O)N(Cl)C1 + Cl,chlorination of a saturated carbon,-135
COC1CC(=O)N(Cl)C1 + ClCl ⇌ O=C1CC(OCCl)CN1Cl + Cl,chlorination of a saturated carbon,-132
COC1CC(=O)N(F)C1 + ClCl ⇌ O=C1CC(OCCl)CN1F + Cl,chlorination of a saturated carbon,-131
COC1CC(=O)N(F)C1 + ClCl ⇌ COC1CC(=O)N(F)C1Cl + Cl,chlorination of a saturated carbon,-125
COC1CC(=O)N(N(C)C)C1 + ClCl ⇌ COC1CC(=O)N(N(C)C)C1Cl + Cl,chlorination of a saturated carbon,-141
COC1CC(=O)N(N(C)C)C1 + ClCl ⇌ COC1(Cl)CC(=O)N(N(C)C)C1 + Cl,chlorination of a saturated carbon,-141
COC1CC(=O)N(N)C1 + ClCl ⇌ NN1CC(OCCl)CC1=O + Cl,chlorination of a saturated carbon,-134
COC1CC(=O)N(N)C1 + ClCl ⇌ COC1CC(=O)N(N)C1Cl + Cl,chlorination of a saturated carbon,-138
COC1CC(=O)N(NC(C)=O)C1 + ClCl ⇌ COC1(Cl)CC(=O)N(NC(C)=O)C1 + Cl,chlorination of a saturated carbon,-138
COC1CC(=O)N(NC(C)=O)C1 + C ⇌ CC + COC1CC(=O)N(NC=O)C1,exchange of groups with methane,41
COC1CC(=O)N(NC(C)=O)C1 + ClCl ⇌ COC1CC(=O)N(NC(=O)CCl)C1 + Cl,chlorination of a saturated carbon,-106
COC1CC(=O)N(NC(C)=O)C1 + O ⇌ CC(=O)O + COC1CC(=O)N(N)C1,hydrolysis of the C(=O)-N bond,9
COC1CC(=O)N(O)C1 + ClCl ⇌ COC1(Cl)CC(=O)N(O)C1 + Cl,chlorination of a saturated carbon,-134
COC1CC(=O)N(O)C1 + ClCl ⇌ COC1CC(=O)N(O)C1Cl + Cl,chlorination of a saturated carbon,-129
COC1CC(=O)N(OC(C)=O)C1 + C ⇌ CC + COC1CC(=O)N(OC=O)C1,exchange of groups with methane,45
COC1CC(=O)N(OC(C)=O)C1 + ClCl ⇌ COC1(Cl)CC(=O)N(OC(C)=O)C1 + Cl,chlorination of a saturated carbon,-134
COC1CC(=O)N(OC(C)=O)C1 + ClCl ⇌ COC1CC(=O)N(OC(C)=O)C1Cl + Cl,chlorination of a saturated carbon,-131
COC1CC(=O)N(S(C)(=O)=O)C1 + ClCl ⇌ COC1CC(=O)N(S(C)(=O)=O)C1Cl + Cl,chlorination of a saturated carbon,-126
COC1CC(=O)N(S(C)(=O)=O)C1 + ClCl ⇌ COC1CN(S(C)(=O)=O)C(=O)C1Cl + Cl,chlorination of a saturated carbon,-105